**Electron affinities of radicals (computed, gas phase, 298.15 K, ±2 kJ/mol)**

radical,anion,electron affinity (kJ/mol)
[NH]Cc1c[nH]c2cc(F)ccc12,[NH-]Cc1c[nH]c2cc(F)ccc12,95
[NH]Cc1c[nH]c2cc(S)ccc12,[NH-]Cc1c[nH]c2cc(S)ccc12,98
[NH]Cc1c[nH]c2cc(C(N)=O)ccc12,[NH-]Cc1c[nH]c2cc(C(N)=O)ccc12,104
[NH]Cc1c[nH]c2cc(C(=O)O)ccc12,[NH-]Cc1c[nH]c2cc(C(=O)O)ccc12,106
[NH]Cc1c[nH]c2cc(C=O)ccc12,[NH-]Cc1c[nH]c2cc(C=O)ccc12,112
[NH]Cc1c[nH]c2cc(C(F)(F)F)ccc12,[NH-]Cc1c[nH]c2cc(C(F)(F)F)ccc12,112
[NH]Cc1ccc2c(Br)c[nH]c2c1,[NH-]Cc1ccc2c(Br)c[nH]c2c1,113
[NH]Cc1ccc2c(C(=O)O)c[nH]c2c1,[NH-]Cc1ccc2c(C(=O)O)c[nH]c2c1,114
[NH]Cc1c[nH]c2cc([N+](=O)[O-])ccc12,[NH-]Cc1c[nH]c2cc([N+](=O)[O-])ccc12,124
NC(=O)c1ccc2c([O])c[nH]c2c1,NC(=O)c1ccc2c([O-])c[nH]c2c1,178
NCc1c[nH]c2cc([S])ccc12,NCc1c[nH]c2cc([S-])ccc12,217
NCC1=C[N]c2cc(F)ccc21,NCc1c[n-]c2cc(F)ccc12,254
NCC1=C[N]c2cc(S)ccc21,NCc1c[n-]c2cc(S)ccc12,255
NCc1ccc2c(c1)[N]C=C2Br,NCc1ccc2c(Br)c[n-]c2c1,265
NCC1=C[N]c2cc(C(N)=O)ccc21,NCc1c[n-]c2cc(C(N)=O)ccc12,276
NCC1=C[N]c2cc(C(=O)O)ccc21,NCc1c[n-]c2cc(C(=O)O)ccc12,281
NCC1=C[N]c2cc(C(F)(F)F)ccc21,NCc1c[n-]c2cc(C(F)(F)F)ccc12,285
NC(=O)c1ccc2c(c1)[N]C=C2Cl,NC(=O)c1ccc2c(Cl)c[n-]c2c1,288
[NH]C(=O)c1ccc2c(CN)c[nH]c2c1,[NH-]C(=O)c1ccc2c(CN)c[nH]c2c1,290
NCC1=C[N]c2cc(C=O)ccc21,NCc1c[n-]c2cc(C=O)ccc12,290
[NH]C(=O)c1ccc2c(O)c[nH]c2c1,[NH-]C(=O)c1ccc2c(O)c[nH]c2c1,291
[NH]C(=O)c1ccc2c(Cl)c[nH]c2c1,[NH-]C(=O)c1ccc2c(Cl)c[nH]c2c1,299
NCc1ccc2c(c1)[N]C=C2C(=O)O,NCc1ccc2c(C(=O)O)c[n-]c2c1,307
NCC1=C[N]c2cc([N+](=O)[O-])ccc21,NCc1c[n-]c2cc([N+](=O)[O-])ccc12,308
[NH]C(=O)c1ccc2c([N+](=O)[O-])c[nH]c2c1,[NH-]C(=O)c1ccc2c([N+](=O)[O-])c[nH]c2c1,321
NCc1ccc2c(C([O])=O)c[nH]c2c1,NCc1ccc2c(C(=O)[O-])c[nH]c2c1,338
NCc1c[nH]c2cc(C([O])=O)ccc12,NCc1c[nH]c2cc(C(=O)[O-])ccc12,342
NC(=O)c1ccc2c(c1)[N]C=C2[N+](=O)[O-],NC(=O)c1ccc2c([N+](=O)[O-])c[n-]c2c1,370